Computed isomers (gas phase, 298.15 K, ±0.3 kcal/mol)

C4H6F3N

| isomer | relative enthalpy (kcal/mol) |
| --- | --- |
| FC/C=N\CC(F)F | 3.1 |
| FC/C=N/CC(F)F | 0.0 |

C16H19BrF2N2O

| isomer | relative enthalpy (kcal/mol) |
| --- | --- |
| C#Cc1cc(C[C@H](Br)[C@@]2(O)CCNCN2)cc(C(F)F)c1C | 3.8 |
| C#Cc1cc(C[C@H](Br)[C@]2(O)CCNCN2)cc(C(F)F)c1C | 0.0 |

C12H8F3N5O2

| isomer | relative enthalpy (kcal/mol) |
| --- | --- |
| O/N=C(/F)n1nnc2cccc(Cc3ncoc3C(F)F)c21 | 1.1 |
| O/N=C(\F)n1nnc2cccc(Cc3ncoc3C(F)F)c21 | 0.0 |

C10H12O3

| isomer | relative enthalpy (kcal/mol) |
| --- | --- |
| O=C(O)C/C=C/C=C\C=C/[C@H]1CO1 | 2.9 |
| O=C(O)C/C=C/C=C/C=C\[C@H]1CO1 | 1.6 |
| O=C(O)C\C=C/C=C/C=C/[C@H]1CO1 | 1.1 |
| O=C(O)C/C=C/C=C/C=C/[C@H]1CO1 | 0.0 |